Calculated bond lengths and angles (isolated molecules, atoms numbered as in the SMILES, hydrogens last)

**CC(=O)OC/N=C\c1ccc(C(F)(F)F)cc1**

| bond | length (Å) |
| --- | --- |
| C1-C2 | 1.497 |
| C2=O3 | 1.205 |
| C2-O4 | 1.347 |
| O4-C5 | 1.426 |
| C5-N6 | 1.443 |
| N6=C7 | 1.272 |
| C7-C8 | 1.489 |
| C8:C9 | 1.394 |
| C9:C10 | 1.389 |
| C10:C11 | 1.390 |
| C11-C12 | 1.500 |
| C12-F13 | 1.337 |
| C12-F14 | 1.337 |
| C12-F15 | 1.341 |
| C11:C16 | 1.391 |
| C16:C17 | 1.388 |
| C17:C8 | 1.396 |

| angle | value (degrees) |
| --- | --- |
| C1-C2-O3 | 125.6 |
| C1-C2-O4 | 111.0 |
| O3-C2-O4 | 123.4 |
| C2-O4-C5 | 114.8 |
| O4-C5-N6 | 108.8 |
| C5-N6-C7 | 120.1 |
| N6-C7-C8 | 129.0 |
| C7-C8-C9 | 119.0 |
| C7-C8-C17 | 121.3 |
| C9-C8-C17 | 119.6 |
| C8-C9-C10 | 120.5 |
| C9-C10-C11 | 119.5 |
| C10-C11-C12 | 120.0 |
| C10-C11-C16 | 120.5 |

**CC(=O)OC/N=C/c1ccncc1**

| bond | length (Å) |
| --- | --- |
| C1-C2 | 1.498 |
| C2=O3 | 1.203 |
| C2-O4 | 1.349 |
| O4-C5 | 1.437 |
| C5-N6 | 1.425 |
| N6=C7 | 1.270 |
| C7-C8 | 1.472 |
| C8:C9 | 1.394 |
| C9:C10 | 1.386 |
| C10:N11 | 1.339 |
| N11:C12 | 1.333 |
| C12:C13 | 1.391 |
| C13:C8 | 1.390 |

| angle | value (degrees) |
| --- | --- |
| C1-C2-O3 | 125.8 |
| C1-C2-O4 | 111.1 |
| O3-C2-O4 | 123.1 |
| C2-O4-C5 | 114.5 |
| O4-C5-N6 | 112.5 |
| C5-N6-C7 | 120.7 |
| N6-C7-C8 | 120.9 |
| C7-C8-C9 | 122.1 |
| C7-C8-C13 | 119.9 |
| C9-C8-C13 | 118.0 |
| C8-C9-C10 | 118.6 |
| C9-C10-N11 | 124.0 |
| C10-N11-C12 | 116.9 |
| N11-C12-C13 | 123.6 |

**CC(=O)OC/N=C\c1ccncc1**

| bond | length (Å) |
| --- | --- |
| C1-C2 | 1.497 |
| C2=O3 | 1.205 |
| C2-O4 | 1.348 |
| O4-C5 | 1.425 |
| C5-N6 | 1.443 |
| N6=C7 | 1.272 |
| C7-C8 | 1.489 |
| C8:C9 | 1.392 |
| C9:C10 | 1.389 |
| C10:N11 | 1.335 |
| N11:C12 | 1.336 |
| C12:C13 | 1.390 |
| C13:C8 | 1.393 |

| angle | value (degrees) |
| --- | --- |
| C1-C2-O3 | 125.7 |
| C1-C2-O4 | 110.9 |
| O3-C2-O4 | 123.4 |
| C2-O4-C5 | 114.7 |
| O4-C5-N6 | 108.9 |
| C5-N6-C7 | 119.7 |
| N6-C7-C8 | 128.6 |
| C7-C8-C9 | 119.9 |
| C7-C8-C13 | 122.0 |
| C9-C8-C13 | 118.0 |
| C8-C9-C10 | 118.9 |
| C9-C10-N11 | 123.7 |
| C10-N11-C12 | 116.8 |
| N11-C12-C13 | 124.1 |

**CC(C)(C)/C=N/CC1CCC1**

| bond | length (Å) |
| --- | --- |
| C1-C2 | 1.521 |
| C2-C3 | 1.531 |
| C2-C4 | 1.530 |
| C2-C5 | 1.506 |
| C5=N6 | 1.267 |
| N6-C7 | 1.452 |
| C7-C8 | 1.513 |
| C8-C9 | 1.545 |
| C9-C10 | 1.545 |
| C10-C11 | 1.545 |
| C11-C8 | 1.545 |

| angle | value (degrees) |
| --- | --- |
| C1-C2-C3 | 110.2 |
| C1-C2-C4 | 110.3 |
| C1-C2-C5 | 111.5 |
| C3-C2-C4 | 109.2 |
| C3-C2-C5 | 107.6 |
| C4-C2-C5 | 108.0 |
| C2-C5-N6 | 123.7 |
| C5-N6-C7 | 117.1 |
| N6-C7-C8 | 109.8 |
| C7-C8-C9 | 118.4 |
| C7-C8-C11 | 118.1 |
| C9-C8-C11 | 88.3 |
| C8-C9-C10 | 88.2 |
| C9-C10-C11 | 88.3 |

**CC(C)(C)/C=N\CC1CCC1**

| bond | length (Å) |
| --- | --- |
| C1-C2 | 1.532 |
| C2-C3 | 1.531 |
| C2-C4 | 1.530 |
| C2-C5 | 1.529 |
| C5=N6 | 1.270 |
| N6-C7 | 1.454 |
| C7-C8 | 1.511 |
| C8-C9 | 1.544 |
| C9-C10 | 1.545 |
| C10-C11 | 1.545 |
| C11-C8 | 1.545 |

| angle | value (degrees) |
| --- | --- |
| C1-C2-C3 | 110.9 |
| C1-C2-C4 | 108.2 |
| C1-C2-C5 | 110.6 |
| C3-C2-C4 | 108.0 |
| C3-C2-C5 | 112.0 |
| C4-C2-C5 | 106.8 |
| C2-C5-N6 | 132.2 |
| C5-N6-C7 | 123.0 |
| N6-C7-C8 | 109.1 |
| C7-C8-C9 | 118.6 |
| C7-C8-C11 | 118.4 |
| C9-C8-C11 | 88.2 |
| C8-C9-C10 | 88.2 |
| C9-C10-C11 | 88.2 |

**CC(C)(C)/C=N/CCC(=O)O**

| bond | length (Å) |
| --- | --- |
| C1-C2 | 1.522 |
| C2-C3 | 1.532 |
| C2-C4 | 1.532 |
| C2-C5 | 1.503 |
| C5=N6 | 1.267 |
| N6-C7 | 1.456 |
| C7-C8 | 1.526 |
| C8-C9 | 1.522 |
| C9=O10 | 1.201 |
| C9-O11 | 1.340 |

| angle | value (degrees) |
| --- | --- |
| C1-C2-C3 | 110.3 |
| C1-C2-C4 | 110.3 |
| C1-C2-C5 | 111.6 |
| C3-C2-C4 | 109.3 |
| C3-C2-C5 | 107.6 |
| C4-C2-C5 | 107.6 |
| C2-C5-N6 | 123.8 |
| C5-N6-C7 | 118.9 |
| N6-C7-C8 | 109.6 |
| C7-C8-C9 | 115.1 |
| C8-C9-O10 | 122.3 |
| C8-C9-O11 | 116.3 |
| O10-C9-O11 | 121.4 |